# Reaction energies (calculated, gas phase, 298.15 K, ±3 kJ/mol)

reaction: reaction enthalpy (kJ/mol); Gibbs energy of reaction (kJ/mol)
CC(C)(CN)CO + Br → CC(C)(CO)CBr + N: -17.2; -21.7
Oc1nnsc1CCl + Cl → Cc1snnc1O + ClCl: 104.4; 100.6
CS(=O)(=O)c1nc2ccc(S)c(Cl)c2[nH]1 + Cl → CS(=O)(=O)c1nc2ccc(S)cc2[nH]1 + ClCl: 122.1; 117.4
CP(C)c1ncc(N)c(Cl)n1 + Cl → CP(C)c1ncc(N)cn1 + ClCl: 136.9; 133.5
CC(=O)NC(O)C(=O)Cc1ccc(C(N)=O)cc1 → CC(=O)NC(O)C(=O)Cc1ccc(C#N)cc1 + O: 73.6; 25.6
NNC(F)(F)C1OC1Cl + Cl → NNC(F)(F)C1CO1 + ClCl: 112.6; 111.2